Enthalpies of isomers (calculated, gas phase, 298.15 K)

**C8H13BO4 (±0.2 kcal/mol)**

isomer	enthalpy above the lowest of these (kcal/mol)
O=C(/C=C(\O)B(O)O)CC1CCC1	0.0
O=C(/C=C(/O)B(O)O)CC1CCC1	2.2

**C15H16N4O2 (±0.3 kcal/mol)**

isomer	enthalpy above the lowest of these (kcal/mol)
CN(C)c1ccc(C(=O)Cc2cnnc(/C=N\O)c2)cc1	1.3
CN(C)c1ccc(C(=O)Cc2cnnc(/C=N/O)c2)cc1	0.0

**C12H17N (±0.6 kcal/mol)**

isomer	enthalpy above the lowest of these (kcal/mol)
N#CC[C@H]1CCC=C[C@@H]1C1CCC1	38.8
(4-aminophenyl)cyclohexane, Nc1ccc(C2CCCCC2)cc1	0.0
C[C@H]1CC[C@@H](c2ccc(N)cc2)C1	4.1
N[C@@H]1CC[C@@H](c2ccccc2)CC1	3.1
CC(C)[C@H]1C[C@@H]1c1ccc(N)cc1	21.9
NC[C@H]1CC[C@@H]1Cc1ccccc1	27.2
CC[C@H]1CC[C@@H]1c1ccc(N)cc1	21.1
C[C@@H]1CC[C@@H](c2ccncc2)CC1	3.9
CC(C)(C)[C@@H]1C=C[C@H](CC#N)C=C1	29.8
NC[C@H]1CC[C@H](c2ccccc2)C1	10.9
CC(C)[C@H]1CC[C@@H]1c1ccncc1	25.2
CN(C)[C@H]1C[C@@H]1Cc1ccccc1	39.3

**C8H13F3 (±0.5 kcal/mol)**

isomer	enthalpy above the lowest of these (kcal/mol)
C=CCCCCCC(F)(F)F	16.6
CC[C@H]1CCC[C@@H]1C(F)(F)F	0.0

**C15H14S2 (±0.3 kcal/mol)**

isomer	enthalpy above the lowest of these (kcal/mol)
C=C[C@H](S/C=C\c1cccs1)c1ccccc1	0.4
C=C[C@H](S/C=C/c1cccs1)c1ccccc1	0.0

**C14H13FN2O2 (±0.8 kcal/mol)**

isomer	enthalpy above the lowest of these (kcal/mol)
O=C(Cc1nnc(F)o1)[C@H]1CCc2ccccc2C1	0.0
C#Cc1c(/C=C/C(C)=O)cc(F)c(NC)c1C(N)=O	21.0

**C3H4S (±0.2 kcal/mol)**

isomer	enthalpy above the lowest of these (kcal/mol)
SC1=CC1	15.2
C#CCS	0.0
methylthioacetylene, C#CSC	1.0
SC1C=C1	17.3

**C7H19BClN5O4S (±0.3 kcal/mol)**

isomer	enthalpy above the lowest of these (kcal/mol)
CNCOB(OCN)[C@]1(Cl)C[C@@H](N)[C@@H](S(N)(=O)=O)N1	1.5
CNCOB(OCN)[C@]1(Cl)C[C@H](N)[C@H](S(N)(=O)=O)N1	0.0
CNCOB(OCN)[C@]1(Cl)C[C@@H](N)[C@H](S(N)(=O)=O)N1	0.1
CNCOB(OCN)[C@]1(Cl)C[C@H](N)[C@@H](S(N)(=O)=O)N1	6.8